Calculated reaction enthalpies from bond strengths (gas phase, 298.15 K, bond dissociation enthalpies in kJ/mol, ±2 kJ/mol)

CC(=O)ONC(=O)O + ClCl → Cl + O=C(O)NOC(=O)CCl; broken H-C in CC(=O)ONC(=O)O 414, Cl-Cl in ClCl 242; formed H-Cl in Cl 431, C-Cl in O=C(O)NOC(=O)CCl 317; ΔH 656 - 748 = -92 kJ/mol